Conformers, computed (gas phase, atoms numbered as in the SMILES, hydrogens last, ±0.4 kJ/mol)

OCC[C@@H](Cl)COc1ccccc1

conformer,shape,relative energy (kJ/mol)
1,H14-O1-C2-C3 65°; O1-C2-C3-C4 60°; C2-C3-C4-Cl5 70°; C3-C4-C6-O7 65°; C4-C6-O7-C8 -179°,0.0
2,H14-O1-C2-C3 -172°; O1-C2-C3-C4 59°; C2-C3-C4-Cl5 65°; C3-C4-C6-O7 62°; C4-C6-O7-C8 80°,0.5
3,H14-O1-C2-C3 87°; O1-C2-C3-C4 -57°; C2-C3-C4-Cl5 -177°; C3-C4-C6-O7 79°; C4-C6-O7-C8 80°,2.0
4,H14-O1-C2-C3 72°; O1-C2-C3-C4 -78°; C2-C3-C4-Cl5 -63°; C3-C4-C6-O7 -69°; C4-C6-O7-C8 -170°,3.5
5,H14-O1-C2-C3 180°; O1-C2-C3-C4 -71°; C2-C3-C4-Cl5 -64°; C3-C4-C6-O7 165°; C4-C6-O7-C8 178°,3.6

OCC[C@@H](Cl)Cc1ccc(C(F)(F)F)cc1

conformer,shape,relative energy (kJ/mol)
1,H17-O1-C2-C3 -172°; O1-C2-C3-C4 60°; C2-C3-C4-Cl5 65°; C3-C4-C6-C7 174°; C4-C6-C7-C8 -77°,0.0
2,H17-O1-C2-C3 -172°; O1-C2-C3-C4 60°; C2-C3-C4-Cl5 64°; C3-C4-C6-C7 65°; C4-C6-C7-C8 70°,0.1
3,H17-O1-C2-C3 -172°; O1-C2-C3-C4 62°; C2-C3-C4-Cl5 66°; C3-C4-C6-C7 -55°; C4-C6-C7-C8 -87°,0.7
4,H17-O1-C2-C3 71°; O1-C2-C3-C4 60°; C2-C3-C4-Cl5 69°; C3-C4-C6-C7 66°; C4-C6-C7-C8 69°,2.0
5,H17-O1-C2-C3 -175°; O1-C2-C3-C4 -52°; C2-C3-C4-Cl5 178°; C3-C4-C6-C7 174°; C4-C6-C7-C8 104°,4.0

OCC[C@@H](S)Cl

conformer,shape,relative energy (kJ/mol)
1,H7-O1-C2-C3 172°; O1-C2-C3-C4 -59°; C2-C3-C4-S5 172°; C3-C4-S5-H13 54°,0.0
2,H7-O1-C2-C3 174°; O1-C2-C3-C4 -61°; C2-C3-C4-S5 174°; C3-C4-S5-H13 -176°,0.0
3,H7-O1-C2-C3 -175°; O1-C2-C3-C4 59°; C2-C3-C4-S5 63°; C3-C4-S5-H13 58°,1.3
4,H7-O1-C2-C3 -173°; O1-C2-C3-C4 60°; C2-C3-C4-S5 65°; C3-C4-S5-H13 -174°,2.5
5,H7-O1-C2-C3 176°; O1-C2-C3-C4 53°; C2-C3-C4-S5 60°; C3-C4-S5-H13 -77°,5.8